Calculated effects of one substituent (gas phase, 298.15 K, ±2 kJ/mol)

Bond dissociation enthalpy:

| substituent | molecule | product | bond dissociation enthalpy (kJ/mol) |
| --- | --- | --- | --- |
| tert-butyl | CC(C)(C)c1cccc(C(F)(F)F)c1 | CC(C)(C)c1[c]c(C(F)(F)F)ccc1 + [H] | 471 |
| isopropenyl | C=C(C)c1cccc(C(F)(F)F)c1 | C=C(C)c1[c]c(C(F)(F)F)ccc1 + [H] | 473 |
| acetyl | CC(=O)c1cccc(C(F)(F)F)c1 | CC(=O)c1[c]c(C(F)(F)F)ccc1 + [H] | 474 |
| phenyl | FC(F)(F)c1cccc(-c2ccccc2)c1 | FC(F)(F)c1[c]c(-c2ccccc2)ccc1 + [H] | 477 |
| H | FC(F)(F)c1ccccc1 | FC(F)(F)c1[c]cccc1 + [H] | 477 |
| acetoxy | CC(=O)Oc1cccc(C(F)(F)F)c1 | CC(=O)Oc1[c]c(C(F)(F)F)ccc1 + [H] | 480 |
| hydroxy | Oc1cccc(C(F)(F)F)c1 | Oc1[c]c(C(F)(F)F)ccc1 + [H] | 481 |
| fluoro | Fc1cccc(C(F)(F)F)c1 | Fc1[c]c(C(F)(F)F)ccc1 + [H] | 489 |

| substituent | molecule | product | bond dissociation enthalpy (kJ/mol) |
| --- | --- | --- | --- |
| hydroxy | CC(=O)NCC(=O)CO | CC(=O)NCC(=O)[CH]O + [H] | 337 |
| ethynyl | C#CCC(=O)CNC(C)=O | C#C[CH]C(=O)CNC(C)=O + [H] | 350 |
| methylthio | CSCC(=O)CNC(C)=O | CS[CH]C(=O)CNC(C)=O + [H] | 353 |
| chloro | CC(=O)NCC(=O)CCl | CC(=O)NCC(=O)[CH]Cl + [H] | 372 |
| formyl | CC(=O)NCC(=O)CC=O | CC(=O)NCC(=O)[CH]C=O + [H] | 376 |
| methyl | CCC(=O)CNC(C)=O | C[CH]C(=O)CNC(C)=O + [H] | 381 |
| acetyl | CC(=O)CC(=O)CNC(C)=O | CC(=O)[CH]C(=O)CNC(C)=O + [H] | 384 |
| hydroxymethyl | CC(=O)NCC(=O)CCO | CC(=O)NCC(=O)[CH]CO + [H] | 392 |

Deprotonation enthalpy:

| substituent | molecule | product | deprotonation enthalpy (kJ/mol) |
| --- | --- | --- | --- |
| phenyl | Nc1ccc(C(Nc2ccccc2)C(=O)O)cc1 | Nc1ccc(C(Nc2ccccc2)C(=O)[O-])cc1 | 1382 |
| acetamido | CC(=O)NNC(C(=O)O)c1ccc(N)cc1 | CC(=O)NNC(C(=O)[O-])c1ccc(N)cc1 | 1382 |
| chloromethyl | Nc1ccc(C(NCCl)C(=O)O)cc1 | Nc1ccc(C(NCCl)C(=O)[O-])cc1 | 1384 |
| trifluoromethoxy | Nc1ccc(C(NOC(F)(F)F)C(=O)O)cc1 | Nc1ccc(C(NOC(F)(F)F)C(=O)[O-])cc1 | 1384 |
| chloro | Nc1ccc(C(NCl)C(=O)O)cc1 | Nc1ccc(C(NCl)C(=O)[O-])cc1 | 1385 |
| cyclopropyl | Nc1ccc(C(NC2CC2)C(=O)O)cc1 | Nc1ccc(C(NC2CC2)C(=O)[O-])cc1 | 1411 |
| methyl | CNC(C(=O)O)c1ccc(N)cc1 | CNC(C(=O)[O-])c1ccc(N)cc1 | 1415 |
| H | Nc1ccc(C(N)C(=O)O)cc1 | Nc1ccc(C(N)C(=O)[O-])cc1 | 1419 |